## Enthalpies of homolysis (computed, gas phase, 298.15 K, ±2 kJ/mol)

### OB(O)C1=CC1c1ccc(Cl)cc1

| bond | radicals formed | enthalpy of homolysis (kJ/mol) |
| --- | --- | --- |
| C-H | OB(O)C1=C[C]1c1ccc(Cl)cc1 + hydrogen atom, [H] | 376.7 |
| C-Cl | OB(O)C1=CC1c1cc[c]cc1 + chlorine atom, [Cl] | 406.9 |
| C-C | OB(O)C1=C[CH]1 + Clc1cc[c]cc1 | 430.1 |
| C-H | OB(O)C1=[C]C1c1ccc(Cl)cc1 + hydrogen atom, [H] | 436.1 |
| C-H | OB(O)C1=CC1c1[c]cc(Cl)cc1 + hydrogen atom, [H] | 473.0 |
| C-H | OB(O)C1=CC1c1c[c]c(Cl)cc1 + hydrogen atom, [H] | 477.8 |
| O-H | [O]B(O)C1=CC1c1ccc(Cl)cc1 + hydrogen atom, [H] | 482.9 |
| C-B | O[B]O + Clc1ccc(C2[C]=C2)cc1 | 485.1 |
| B-O | hydroxyl radical, [OH] + O[B]C1=CC1c1ccc(Cl)cc1 | 616.7 |

### OB(O)C1C=C1

| bond | radicals formed | enthalpy of homolysis (kJ/mol) |
| --- | --- | --- |
| C-H | OB(O)[C]1C=C1 + hydrogen atom, [H] | 381.9 |
| C-B | O[B]O + [CH]1C=C1 | 437.4 |
| C-H | OB(O)C1[C]=C1 + hydrogen atom, [H] | 452.1 |
| O-H | [O]B(O)C1C=C1 + hydrogen atom, [H] | 477.0 |
| B-O | hydroxyl radical, [OH] + O[B]C1C=C1 | 627.8 |

### OB(O)C1C=C1c1ccncc1

| bond | radicals formed | enthalpy of homolysis (kJ/mol) |
| --- | --- | --- |
| C-H | OB(O)[C]1C=C1c1ccncc1 + hydrogen atom, [H] | 368.7 |
| C-B | O[B]O + [CH]1C=C1c1ccncc1 | 432.9 |
| C-H | OB(O)C1C=C1c1c[c]ncc1 + hydrogen atom, [H] | 450.0 |
| C-H | OB(O)C1[C]=C1c1ccncc1 + hydrogen atom, [H] | 453.6 |
| O-H | [O]B(O)C1C=C1c1ccncc1 + hydrogen atom, [H] | 475.7 |
| C-H | OB(O)C1C=C1c1[c]cncc1 + hydrogen atom, [H] | 476.8 |
| C-C | OB(O)C1[C]=C1 + [c]1ccncc1 | 485.7 |
| B-O | hydroxyl radical, [OH] + O[B]C1C=C1c1ccncc1 | 628.6 |